Calculated effects of one substituent (isolated molecules, 298.15 K, ±3 kJ/mol)

**Deprotonation enthalpy**

{"substituent": "acetoxy", "molecule": "CC(=O)ONC(=S)NC(C)(C)C", "product": "CC(=O)ONC(=S)[N-]C(C)(C)C", "deprotonation_enthalpy_kj_per_mol": 1406.3}
{"substituent": "H", "molecule": "CC(C)(C)NC(N)=S", "product": "CC(C)(C)[N-]C(N)=S", "deprotonation_enthalpy_kj_per_mol": 1445.0}
{"substituent": "2-oxopropyl", "molecule": "CC(=O)CNC(=S)NC(C)(C)C", "product": "CC(=O)CNC(=S)[N-]C(C)(C)C", "deprotonation_enthalpy_kj_per_mol": 1427.6}
{"substituent": "hydroxymethyl", "molecule": "CC(C)(C)NC(=S)NCO", "product": "CC(C)(C)[N-]C(=S)NCO", "deprotonation_enthalpy_kj_per_mol": 1425.9}
{"substituent": "methoxymethyl", "molecule": "COCNC(=S)NC(C)(C)C", "product": "COCNC(=S)[N-]C(C)(C)C", "deprotonation_enthalpy_kj_per_mol": 1439.3}
{"substituent": "cyclobutyl", "molecule": "CC(C)(C)NC(=S)NC1CCC1", "product": "CC(C)(C)[N-]C(=S)NC1CCC1", "deprotonation_enthalpy_kj_per_mol": 1443.5}

**Hydration of the carbonyl group with O**

{"substituent": "oxiranyl", "molecule": "COc1ccc(CC(=O)C2CO2)cc1", "product": "COc1ccc(CC(O)(O)C2CO2)cc1", "reaction_enthalpy_kj_per_mol": -35.4}
{"substituent": "vinyl", "molecule": "C=CC(=O)Cc1ccc(OC)cc1", "product": "C=CC(O)(O)Cc1ccc(OC)cc1", "reaction_enthalpy_kj_per_mol": -22.6}
{"substituent": "cyclopropyl", "molecule": "COc1ccc(CC(=O)C2CC2)cc1", "product": "COc1ccc(CC(O)(O)C2CC2)cc1", "reaction_enthalpy_kj_per_mol": -19.6}
{"substituent": "fluoromethyl", "molecule": "COc1ccc(CC(=O)CF)cc1", "product": "COc1ccc(CC(O)(O)CF)cc1", "reaction_enthalpy_kj_per_mol": -35.8}
{"substituent": "hydroxymethyl", "molecule": "COc1ccc(CC(=O)CO)cc1", "product": "COc1ccc(CC(O)(O)CO)cc1", "reaction_enthalpy_kj_per_mol": -32.7}
{"substituent": "H", "molecule": "COc1ccc(CC=O)cc1", "product": "COc1ccc(CC(O)O)cc1", "reaction_enthalpy_kj_per_mol": -36.4}
{"substituent": "carboxy", "molecule": "COc1ccc(CC(=O)C(=O)O)cc1", "product": "COc1ccc(CC(O)(O)C(=O)O)cc1", "reaction_enthalpy_kj_per_mol": -31.1}